# Interaction energies, computed (isolated molecules, molecules kept rigid in the shapes that they have in contact, zero with the same shapes far apart, ±0.4 kJ/mol)

## C=CCCC=S and thiophene, c1ccsc1, S···C

distance (Å): interaction energy (kJ/mol)
3.45: -12
3.65: -17
3.85: -18
4.05: -17
4.25: -16
4.55: -13
4.85: -10
5.35: -7
5.85: -4
6.85: -2
7.85: -1
9.85: 0

## C#C/C=C/C and OC=O, C···H

1.83: -11
2.03: -22
2.23: -24
2.43: -23
2.63: -20
2.93: -15
3.23: -11
3.73: -7
4.23: -4
5.23: -2
6.23: -1
8.23: 0

## C[C@@H](S)Br and OC=O, S···H

1.94: -14
2.14: -30
2.34: -34
2.54: -32
2.74: -28
3.04: -21
3.34: -16
3.84: -9
4.34: -6
5.34: -3
6.34: -1
8.34: 0

## [C-]#[N+]CB(O)O and c1cnc[nH]1, C···H

1.75: -18
1.95: -30
2.15: -33
2.35: -31
2.55: -28
2.85: -23
3.15: -18
3.65: -13
4.15: -9
5.15: -5
6.15: -3
8.15: -2

## FN1C=CCC1 and acetamide, CC(N)=O, C···O

2.80: -15
3.00: -28
3.20: -31
3.40: -30
3.60: -26
3.90: -21
4.20: -16
4.70: -10
5.20: -7
6.20: -3
7.20: -2
9.20: -1

## CO[C@@H](O)Cl and methylamine, CN, H···N

1.32: -17
1.52: -50
1.72: -57
1.92: -53
2.12: -46
2.42: -34
2.72: -24
3.22: -13
3.72: -8
4.72: -3
5.72: -1
7.72: 0